Conformers of C(C[C@H]1CN1)C[C@@]12CCN[C@@H]1OCO2 (calculated, isolated molecules, atoms numbered as in the SMILES, hydrogens last, machine-learned potential, ±0.1 kcal/mol):

conformer	shape	energy above the lowest (kcal/mol)
1	C6-C1-C2-C3 66°; C1-C2-C3-C4 -156°; C2-C1-C6-C7 176°; C1-C6-C7-C8 60°	0.00
2	C6-C1-C2-C3 63°; C1-C2-C3-C4 -155°; C2-C1-C6-C7 176°; C1-C6-C7-C8 60°	0.46
3	C6-C1-C2-C3 172°; C1-C2-C3-C4 -148°; C2-C1-C6-C7 63°; C1-C6-C7-C8 52°	0.50
4	C6-C1-C2-C3 -63°; C1-C2-C3-C4 97°; C2-C1-C6-C7 179°; C1-C6-C7-C8 59°	0.68
5	C6-C1-C2-C3 -60°; C1-C2-C3-C4 -141°; C2-C1-C6-C7 -179°; C1-C6-C7-C8 60°	0.81